Molecules relaxed and distorted: computed positions (bohr); atoms in the order of the SMILES, hydrogens last

C#Cc1ccc(NC(C)=O)cc1

Relaxed:
atom x y z
C1 -8.065 -1.983 5.006
C2 -6.166 -1.586 3.806
C3 -3.917 -1.118 2.381
C4 -2.897 1.309 2.226
C5 -0.721 1.797 0.843
C6 0.479 -0.184 -0.420
N7 2.679 0.125 -1.869
C8 4.082 2.273 -2.253
C9 6.420 1.850 -3.832
O10 3.547 4.323 -1.375
C11 -0.531 -2.621 -0.273
C12 -2.699 -3.088 1.107
H13 -9.741 -2.319 6.055
H14 -3.826 2.843 3.204
H15 0.046 3.678 0.736
H16 3.326 -1.453 -2.703
H17 6.137 0.432 -5.297
H18 7.953 1.227 -2.607
H19 6.955 3.631 -4.689
H20 0.399 -4.163 -1.247
H21 -3.464 -4.977 1.204

0.4267 hartree higher:
atom x y z
C1 -8.055 -1.971 4.889
C2 -6.333 -1.621 3.741
C3 -3.872 -0.896 2.393
C4 -2.782 1.219 1.949
C5 -0.891 1.970 1.028
C6 0.537 -0.003 -0.274
N7 2.058 0.097 -1.895
C8 4.384 2.432 -2.336
C9 6.674 1.948 -3.891
O10 3.507 4.220 -1.562
C11 -0.635 -2.517 -0.528
C12 -3.086 -3.202 1.230
H13 -9.758 -2.294 6.052
H14 -3.956 2.547 3.348
H15 0.026 3.762 0.709
H16 3.459 -1.806 -2.778
H17 5.904 0.197 -5.216
H18 8.189 0.964 -2.606
H19 6.713 3.920 -4.577
H20 0.334 -4.055 -1.000
H21 -3.461 -4.844 1.594

C#C[C@H](F)CCl

0.0870 hartree higher:
atom x y z
C1 1.661 -1.086 -4.014
C2 0.722 0.083 -2.376
C3 -0.784 1.196 0.031
F4 0.541 3.414 0.630
C5 -0.637 -0.550 2.069
Cl6 -2.243 0.837 4.436
H7 2.752 -2.028 -5.576
H8 -2.163 1.890 -0.602
H9 1.482 -0.795 2.823
H10 -1.290 -2.659 1.745

Relaxed:
atom x y z
C1 1.658 -1.113 -3.949
C2 0.688 -0.037 -2.196
C3 -0.528 1.178 -0.030
F4 0.734 3.386 0.565
C5 -0.483 -0.571 2.234
Cl6 -2.240 0.728 4.779
H7 2.518 -2.033 -5.511
H8 -2.470 1.689 -0.495
H9 1.449 -0.846 2.865
H10 -1.325 -2.375 1.738